Geometry, calculated (gas phase, Å, at the energy minimum)

19
C5H10O3S
H -0.530 -2.020 -0.037
H 2.744 1.150 2.268
H 0.312 2.462 -0.422
C -0.921 -1.351 -0.806
C -0.716 0.060 -0.329
O -3.159 -1.568 0.122
H -3.111 -0.650 0.407
C 3.191 0.930 1.301
H -2.775 -0.972 -1.824
H 4.267 1.072 1.365
C 0.848 1.728 0.176
H -2.492 -2.667 -1.428
H 0.505 1.790 1.207
H -0.321 -1.506 -1.703
S 2.585 2.077 0.051
O -1.599 0.808 0.022
C -2.389 -1.650 -1.058
O 0.580 0.403 -0.324
H 2.981 -0.095 1.011
SMILES: CSCOC(=O)CCO

19
C4H8N2O4S
H 2.781 -1.091 0.371
S -2.116 1.652 -0.850
O 0.688 -1.358 1.739
C -2.551 0.830 0.695
O -0.853 -2.464 0.670
C 1.550 0.430 -0.442
N 0.237 -1.931 0.765
H -2.100 -0.157 0.751
H -3.633 0.726 0.696
N 1.061 -2.028 -0.347
O 0.233 0.468 -0.687
O 2.249 1.388 -0.266
H -2.249 1.436 1.546
H -0.115 2.218 0.351
H 2.604 -1.168 -1.378
C 2.071 -0.997 -0.444
H 0.045 2.408 -1.408
C -0.361 1.784 -0.616
H 0.457 -2.145 -1.147
SMILES: CSCOC(=O)CN[N+](=O)[O-]

16
C4H8O3S
C 1.826 -0.401 1.475
H 2.379 0.457 1.864
H -2.454 -0.416 -1.091
C 0.550 0.102 0.851
H 0.592 -1.401 2.534
H -1.216 1.514 -0.107
C -1.648 -0.702 -1.761
S -0.753 0.757 -2.330
H -0.988 -1.406 -1.264
C -0.364 1.547 -0.779
O -0.542 -0.273 1.203
H -0.091 2.572 -1.010
H -2.065 -1.165 -2.651
H 2.433 -0.855 0.688
O 0.788 0.993 -0.113
O 1.552 -1.323 2.492
SMILES: CSCOC(=O)CO

17
C4H7NO4S
O -1.386 -0.696 -3.439
C -0.605 -0.265 -0.449
C 1.854 1.389 1.431
O 0.688 -1.233 -3.066
C -0.823 -1.471 -1.338
H -1.469 0.203 2.564
H -1.864 -1.774 -1.315
H -0.171 -2.282 -1.032
H 1.363 2.326 1.185
C -0.734 0.437 1.801
H -0.942 1.399 1.342
O -0.897 -0.604 0.810
S 0.858 0.443 2.602
H 2.792 1.597 1.942
O -0.235 0.810 -0.827
H 2.052 0.827 0.525
N -0.479 -1.107 -2.736
SMILES: CSCOC(=O)C[N+](=O)[O-]

26
C11H11NO2S
N -3.496 -3.927 -0.159
C -2.592 -0.594 0.433
H 1.000 -1.116 1.760
C 0.334 1.515 1.615
C -2.066 -1.882 0.545
H -0.371 -3.071 1.111
S 2.562 -0.320 -1.978
C -0.771 -2.071 1.031
H -0.277 2.366 1.900
C 0.828 -0.051 -2.393
H 0.690 0.924 -2.852
C -2.858 -3.013 0.157
H 2.575 2.046 -1.560
H 3.939 1.171 -0.803
C -0.527 0.318 1.294
C -1.820 0.497 0.806
C -0.009 -0.973 1.400
H -3.595 -0.455 0.056
O 2.199 1.121 0.249
H -2.221 1.496 0.708
H 1.037 1.278 2.410
H 0.198 -0.143 -1.511
O 0.720 2.681 -0.457
C 2.875 1.153 -1.019
H 0.556 -0.829 -3.102
C 1.090 1.879 0.359
SMILES: CSCOC(=O)Cc1ccc(C#N)cc1

25
C10H12O2S
H -1.139 2.509 0.339
H 1.521 -2.300 -1.772
C -0.088 -1.293 2.581
O -2.172 0.077 -1.477
C -0.503 0.642 1.195
C 1.733 0.156 1.970
H 0.574 -1.163 -0.800
H 2.782 0.410 2.008
H -0.459 -2.168 3.096
C -0.966 -0.491 1.861
H -2.466 1.387 0.725
H 0.169 1.605 -3.688
H -0.923 0.235 -3.327
C -0.065 0.809 -2.988
H -2.016 -0.748 1.808
C 1.263 -0.971 2.637
C -1.420 0.913 -1.050
C 0.753 -1.531 -1.809
C 0.854 0.957 1.251
C -1.448 1.467 0.353
S 1.393 -0.219 -2.868
O -0.382 1.435 -1.737
H 1.221 1.825 0.720
H -0.161 -1.948 -2.224
H 1.947 -1.595 3.196
SMILES: CSCOC(=O)Cc1ccccc1